Isomers, calculated (gas phase, 298.15 K, machine-learned potential, ±1.5 kJ/mol)

C15H21ClN2

| isomer | relative enthalpy (kJ/mol) |
| --- | --- |
| Clc1cccc(CN[C@@H]2CC[C@H]3CCNC[C@@H]32)c1 | 7.5 |
| Clc1cccc(CN[C@@H]2CC[C@@H]3CCNC[C@H]32)c1 | 0.0 |
| Clc1cccc(CN[C@@H]2CC[C@@H]3CCNC[C@@H]32)c1 | 3.2 |
| Clc1cccc(CN[C@@H]2CC[C@H]3CCNC[C@H]32)c1 | 5.0 |

C9H16O

| isomer | relative enthalpy (kJ/mol) |
| --- | --- |
| C=C(C)C[C@@H](CO)C1CC1 | 166.3 |
| CC[C@@H]1CCC[C@H](C=O)C1 | 14.9 |
| C=CCC[C@@H](C=O)C(C)C | 101.3 |
| C=C[C@@H]1CC[C@@H](OCC)C1 | 113.1 |
| C=CC/C=C(\O)CC(C)C | 111.1 |
| OC(CC1CC1)CC1CC1 | 195.3 |
| C=C[C@@H]1CCC[C@H](CC)O1 | 82.5 |
| C=CC1(OC)CCCCC1 | 101.5 |
| CCC(=O)/C=C/CC(C)C | 56.1 |
| CC[C@@H]1CCC[C@H]1C(C)=O | 7.3 |
| O[C@@H]1CC[C@H]2CCC[C@@H]2C1 | 0.0 |
| CCO[C@@H]1C[C@H]2CCC[C@H]21 | 118.3 |